Reaction enthalpies from bond strengths (computed, gas phase, 298.15 K, bond dissociation enthalpies in kJ/mol, from a machine-learned potential, ±2 kJ/mol)

NC(=O)CN=CCCl + Br → NBr + O=CCN=CCCl
Broken: N-C in NC(=O)CN=CCCl 427, Br-H in Br 365
Formed: N-Br in NBr 218, C-H in O=CCN=CCCl 376
ΔH = 792 - 594 = 198 kJ/mol